## Conformers, calculated (isolated molecules, atoms numbered as in the SMILES, hydrogens last, machine-learned potential, ±0.4 kJ/mol)

### CC(=O)C[C@](N)(C#N)P(C)C

| conformer | shape | energy above the lowest (kJ/mol) |
| --- | --- | --- |
| 1 | C1-C2-C4-C5 172°; C2-C4-C5-N6 63°; C4-C5-N6-H17 179°; C4-C5-P9-C10 76°; hydrogen bond N6-H···O3 2.17 Å | 0.0 |
| 2 | C1-C2-C4-C5 168°; C2-C4-C5-N6 65°; C4-C5-N6-H17 177°; C4-C5-P9-C10 60°; hydrogen bond N6-H···O3 2.18 Å | 5.6 |
| 3 | C1-C2-C4-C5 -118°; C2-C4-C5-N6 -62°; C4-C5-N6-H17 46°; C4-C5-P9-C10 170°; hydrogen bond N6-H···O3 2.19 Å | 7.6 |
| 4 | C1-C2-C4-C5 59°; C2-C4-C5-N6 42°; C4-C5-N6-H17 59°; C4-C5-P9-C10 169° | 8.3 |
| 5 | C1-C2-C4-C5 71°; C2-C4-C5-N6 -77°; C4-C5-N6-H17 -63°; C4-C5-P9-C10 168° | 10.5 |

### COC(=O)CO[C@H]1C[C@H]2CNCC[C@H]2[C@@H](NN)C1

| conformer | shape | energy above the lowest (kJ/mol) |
| --- | --- | --- |
| 1 | C1-O2-C3-O4 -3°; O2-C3-C5-O6 -31°; C3-C5-O6-C7 -86°; C5-O6-C7-C8 64°; C14-C15-N16-N17 -53°; O6 on C7 equatorial; C10 on C9 equatorial; C13 on C14 axial; N16 on C15 equatorial; C8 on C9 axial; C15 on C14 equatorial | 0.0 |
| 2 | C1-O2-C3-O4 0°; O2-C3-C5-O6 178°; C3-C5-O6-C7 75°; C5-O6-C7-C8 80°; C14-C15-N16-N17 -166°; O6 on C7 equatorial; C10 on C9 equatorial; C13 on C14 axial; N16 on C15 equatorial; C8 on C9 axial; C15 on C14 equatorial | 0.0 |
| 3 | C1-O2-C3-O4 -1°; O2-C3-C5-O6 -15°; C3-C5-O6-C7 167°; C5-O6-C7-C8 68°; C14-C15-N16-N17 -54°; O6 on C7 equatorial; C10 on C9 equatorial; C13 on C14 axial; N16 on C15 equatorial; C8 on C9 axial; C15 on C14 equatorial | 4.3 |
| 4 | C1-O2-C3-O4 0°; O2-C3-C5-O6 -179°; C3-C5-O6-C7 -170°; C5-O6-C7-C8 168°; C14-C15-N16-N17 -68°; O6 on C7 equatorial; C10 on C9 equatorial; C13 on C14 axial; N16 on C15 equatorial; C8 on C9 axial; C15 on C14 equatorial | 6.0 |
| 5 | C1-O2-C3-O4 0°; O2-C3-C5-O6 -172°; C3-C5-O6-C7 92°; C5-O6-C7-C8 -55°; C14-C15-N16-N17 -166°; O6 on C7 equatorial; C10 on C9 equatorial; C13 on C14 axial; N16 on C15 equatorial; C8 on C9 axial; C15 on C14 equatorial | 7.0 |

### COC(=O)CO[C@H]1C[C@H]2CNCC[C@@H]2[C@@H](NN)C1

| conformer | shape | energy above the lowest (kJ/mol) |
| --- | --- | --- |
| 1 | C1-O2-C3-O4 0°; O2-C3-C5-O6 -178°; C3-C5-O6-C7 -75°; C5-O6-C7-C8 153°; C14-C15-N16-N17 55°; O6 on C7 equatorial; C10 on C9 equatorial; C13 on C14 equatorial; N16 on C15 equatorial; C8 on C9 equatorial; C15 on C14 equatorial | 0.0 |
| 2 | C1-O2-C3-O4 -1°; O2-C3-C5-O6 -177°; C3-C5-O6-C7 -77°; C5-O6-C7-C8 157°; C14-C15-N16-N17 -170°; O6 on C7 equatorial; C10 on C9 equatorial; C13 on C14 equatorial; N16 on C15 equatorial; C8 on C9 equatorial; C15 on C14 equatorial | 3.1 |
| 3 | C1-O2-C3-O4 0°; O2-C3-C5-O6 -9°; C3-C5-O6-C7 -75°; C5-O6-C7-C8 152°; C14-C15-N16-N17 55°; O6 on C7 equatorial; C10 on C9 equatorial; C13 on C14 equatorial; N16 on C15 equatorial; C8 on C9 equatorial; C15 on C14 equatorial | 3.9 |
| 4 | C1-O2-C3-O4 -1°; O2-C3-C5-O6 5°; C3-C5-O6-C7 77°; C5-O6-C7-C8 84°; C14-C15-N16-N17 55°; O6 on C7 equatorial; C10 on C9 equatorial; C13 on C14 equatorial; N16 on C15 equatorial; C8 on C9 equatorial; C15 on C14 equatorial | 4.1 |
| 5 | C1-O2-C3-O4 1°; O2-C3-C5-O6 -174°; C3-C5-O6-C7 93°; C5-O6-C7-C8 174°; C14-C15-N16-N17 68°; O6 on C7 equatorial; C10 on C9 equatorial; C13 on C14 equatorial; N16 on C15 equatorial; C8 on C9 equatorial; C15 on C14 equatorial | 4.7 |

### COC(=O)CO[C@H]1C[C@@H]2CNCC[C@H]2[C@H](NN)C1

| conformer | shape | energy above the lowest (kJ/mol) |
| --- | --- | --- |
| 1 | C1-O2-C3-O4 1°; O2-C3-C5-O6 178°; C3-C5-O6-C7 77°; C5-O6-C7-C8 89°; C14-C15-N16-N17 171°; O6 on C7 axial; C10 on C9 equatorial; C13 on C14 equatorial; N16 on C15 equatorial; C8 on C9 equatorial; C15 on C14 equatorial | 0.0 |
| 2 | C1-O2-C3-O4 0°; O2-C3-C5-O6 175°; C3-C5-O6-C7 73°; C5-O6-C7-C8 95°; C14-C15-N16-N17 -63° | 23.2 |
| 3 | C1-O2-C3-O4 -1°; O2-C3-C5-O6 178°; C3-C5-O6-C7 172°; C5-O6-C7-C8 67°; C14-C15-N16-N17 171° | 27.9 |
| 4 | C1-O2-C3-O4 -1°; O2-C3-C5-O6 173°; C3-C5-O6-C7 -94°; C5-O6-C7-C8 68°; C14-C15-N16-N17 172° | 30.5 |
| 5 | C1-O2-C3-O4 -1°; O2-C3-C5-O6 -179°; C3-C5-O6-C7 -76°; C5-O6-C7-C8 156°; C14-C15-N16-N17 176° | 33.6 |

### CC(=O)c1cc(F)ccc1N

| conformer | shape | energy above the lowest (kJ/mol) |
| --- | --- | --- |
| 1 | C1-C2-C4-C5 -2°; C9-C10-N11-H18 -169°; hydrogen bond N11-H···O3 1.90 Å | 0.0 |
| 2 | C1-C2-C4-C5 159°; C9-C10-N11-H18 147° | 27.3 |

### C[Si](C)(C)CSCc1ccc(C#N)cc1

| conformer | shape | energy above the lowest (kJ/mol) |
| --- | --- | --- |
| 1 | C1-Si2-C5-S6 -54°; Si2-C5-S6-C7 -170°; C5-S6-C7-C8 62°; S6-C7-C8-C9 -109° | 0.0 |
| 2 | C1-Si2-C5-S6 -61°; Si2-C5-S6-C7 -179°; C5-S6-C7-C8 -61°; S6-C7-C8-C9 -71° | 0.0 |
| 3 | C1-Si2-C5-S6 -57°; Si2-C5-S6-C7 -179°; C5-S6-C7-C8 -59°; S6-C7-C8-C9 -66° | 0.1 |
| 4 | C1-Si2-C5-S6 57°; Si2-C5-S6-C7 -89°; C5-S6-C7-C8 -61°; S6-C7-C8-C9 -62° | 5.0 |
| 5 | C1-Si2-C5-S6 60°; Si2-C5-S6-C7 180°; C5-S6-C7-C8 180°; S6-C7-C8-C9 -89° | 5.3 |